Conformers of O=C1O[C@H](C2CC2)C[C@@H]1CO, computed (gas phase, atoms numbered as in the SMILES, hydrogens last, ±0.4 kJ/mol)

conformer: shape | energy above the lowest (kJ/mol)
1: O3-C4-C5-C6 84°; C8-C9-C10-O11 180°; C9-C10-O11-H23 55°; hydrogen bond O11-H···O1 2.09 Å | 0.0
2: O3-C4-C5-C6 -37°; C8-C9-C10-O11 180°; C9-C10-O11-H23 55°; hydrogen bond O11-H···O1 2.10 Å | 1.4
3: O3-C4-C5-C6 34°; C8-C9-C10-O11 -62°; C9-C10-O11-H23 -73° | 3.3
4: O3-C4-C5-C6 -146°; C8-C9-C10-O11 -61°; C9-C10-O11-H23 -75° | 4.8
5: O3-C4-C5-C6 152°; C8-C9-C10-O11 63°; C9-C10-O11-H23 178° | 9.7